Isomers of C8H11NO, calculated (gas phase, 298.15 K, ±0.8 kJ/mol)

isomer	ΔH relative to the lowest isomer listed (kJ/mol)
C=CO[C@@H](/C=C/C)CC#N	0.0
C=CO[C@@H](/C=C\C)CC#N	2.6